# Acidities (computed, isolated molecules, 298.15 K, machine-learned potential, ±0.5 kcal/mol)

## C#CC(N)C(=O)OCS

| ion formed | atom | deprotonation enthalpy (kcal/mol) |
| --- | --- | --- |
| C#CC(N)C(=O)OC[S-] | S | 342.3 |
| C#C[C-](N)C(=O)OCS | C | 346.6 |
| [C-]#CC(N)C(=O)OCS | C | 367.6 |
| C#CC([NH-])C(=O)OCS | N | 377.5 |

## CC1CCN(O)CC1

| ion formed | atom | deprotonation enthalpy (kcal/mol) |
| --- | --- | --- |
| CC1CCN([O-])CC1 | O | 375.1 |

## N#CCc1ccno1

| ion formed | atom | deprotonation enthalpy (kcal/mol) |
| --- | --- | --- |
| N#C[CH-]c1ccno1 | C | 340.5 |

## OC(CCl)CBr

| ion formed | atom | deprotonation enthalpy (kcal/mol) |
| --- | --- | --- |
| [O-]C(CCl)CBr | O | 357.1 |

## OCc1ccc(Br)o1

| ion formed | atom | deprotonation enthalpy (kcal/mol) |
| --- | --- | --- |
| [O-]Cc1ccc(Br)o1 | O | 365.4 |

## phenoxyacetylene (C#COc1ccccc1)

| ion formed | atom | deprotonation enthalpy (kcal/mol) |
| --- | --- | --- |
| [C-]#COc1ccccc1 | C | 371.7 |

## CC(=O)NCON=O

| ion formed | atom | deprotonation enthalpy (kcal/mol) |
| --- | --- | --- |
| CC(=O)[N-]CON=O | N | 348.4 |
| [CH2-]C(=O)NCON=O | C | 365.7 |

## CCC(C)(C)N

| ion formed | atom | deprotonation enthalpy (kcal/mol) |
| --- | --- | --- |
| CCC(C)(C)[NH-] | N | 393.8 |